# Bond lengths and angles, computed (isolated molecules, atoms numbered as in the SMILES, hydrogens last)

## COC(=O)[C@@H](Nc1nn(C#N)nc1[N+](=O)[O-])OC

bond: length (Å)
C1-O2: 1.437
O2-C3: 1.331
C3=O4: 1.202
C3-C5: 1.524
C5-N6: 1.425
N6-C7: 1.349
C7:N8: 1.328
N8:N9: 1.357
N9-C10: 1.349
C10#N11: 1.157
N9:N12: 1.325
N12:C13: 1.316
C13-N14: 1.435
N14=O15: 1.214
N14-O16: 1.230
C5-O17: 1.410
O17-C18: 1.422
C13:C7: 1.422

angle: value (degrees)
C1-O2-C3: 114.4
O2-C3-O4: 125.2
O2-C3-C5: 110.5
O4-C3-C5: 124.2
C3-C5-N6: 107.2
C3-C5-O17: 108.4
N6-C5-O17: 110.8
C5-N6-C7: 119.5
N6-C7-N8: 123.3
N6-C7-C13: 129.3
N8-C7-C13: 107.3
C7-N8-N9: 102.8
N8-N9-C10: 121.3
N8-N9-N12: 116.9

## CCCO/C=C/c1ccc([N+](=O)[O-])cc1

bond: length (Å)
C1-C2: 1.521
C2-C3: 1.510
C3-O4: 1.425
O4-C5: 1.344
C5=C6: 1.342
C6-C7: 1.463
C7:C8: 1.402
C8:C9: 1.384
C9:C10: 1.388
C10-N11: 1.463
N11=O12: 1.223
N11-O13: 1.223
C10:C14: 1.385
C14:C15: 1.386
C15:C7: 1.401

angle: value (degrees)
C1-C2-C3: 112.7
C2-C3-O4: 107.9
C3-O4-C5: 116.8
O4-C5-C6: 127.4
C5-C6-C7: 123.5
C6-C7-C8: 123.1
C6-C7-C15: 118.7
C8-C7-C15: 118.2
C7-C8-C9: 121.1
C8-C9-C10: 118.9
C9-C10-N11: 119.1
C9-C10-C14: 121.8
N11-C10-C14: 119.1
C10-N11-O12: 117.7